# Computed bond lengths and angles (isolated molecules, atoms numbered as in the SMILES, hydrogens last)

## C=C/C(=N\O)[C@]1(B(O)O)CO[C@](NO)(C(F)F)C1

{"bond": "C1=C2", "length_angstrom": 1.337}
{"bond": "C2-C3", "length_angstrom": 1.468}
{"bond": "C3=N4", "length_angstrom": 1.288}
{"bond": "N4-O5", "length_angstrom": 1.402}
{"bond": "C3-C6", "length_angstrom": 1.506}
{"bond": "C6-B7", "length_angstrom": 1.610}
{"bond": "B7-O8", "length_angstrom": 1.355}
{"bond": "B7-O9", "length_angstrom": 1.358}
{"bond": "C6-C10", "length_angstrom": 1.535}
{"bond": "C10-O11", "length_angstrom": 1.431}
{"bond": "O11-C12", "length_angstrom": 1.418}
{"bond": "C12-N13", "length_angstrom": 1.448}
{"bond": "N13-O14", "length_angstrom": 1.434}
{"bond": "C12-C15", "length_angstrom": 1.526}
{"bond": "C15-F16", "length_angstrom": 1.361}
{"bond": "C15-F17", "length_angstrom": 1.357}
{"bond": "C12-C18", "length_angstrom": 1.533}
{"bond": "C18-C6", "length_angstrom": 1.549}

{"angle": "C1-C2-C3", "value_degrees": 124.4}
{"angle": "C2-C3-N4", "value_degrees": 122.9}
{"angle": "C2-C3-C6", "value_degrees": 120.9}
{"angle": "N4-C3-C6", "value_degrees": 116.2}
{"angle": "C3-N4-O5", "value_degrees": 112.3}
{"angle": "C3-C6-B7", "value_degrees": 110.5}
{"angle": "C3-C6-C10", "value_degrees": 112.8}
{"angle": "C3-C6-C18", "value_degrees": 112.8}
{"angle": "B7-C6-C10", "value_degrees": 111.7}
{"angle": "B7-C6-C18", "value_degrees": 108.8}
{"angle": "C10-C6-C18", "value_degrees": 99.7}
{"angle": "C6-B7-O8", "value_degrees": 121.9}
{"angle": "C6-B7-O9", "value_degrees": 121.4}
{"angle": "O8-B7-O9", "value_degrees": 116.7}

## C=C/C(=N\O)[C@]1(B(O)O)CO[C@@](NO)(C(F)F)C1

{"bond": "C1=C2", "length_angstrom": 1.338}
{"bond": "C2-C3", "length_angstrom": 1.468}
{"bond": "C3=N4", "length_angstrom": 1.289}
{"bond": "N4-O5", "length_angstrom": 1.407}
{"bond": "C3-C6", "length_angstrom": 1.516}
{"bond": "C6-B7", "length_angstrom": 1.592}
{"bond": "B7-O8", "length_angstrom": 1.358}
{"bond": "B7-O9", "length_angstrom": 1.362}
{"bond": "C6-C10", "length_angstrom": 1.554}
{"bond": "C10-O11", "length_angstrom": 1.435}
{"bond": "O11-C12", "length_angstrom": 1.394}
{"bond": "C12-N13", "length_angstrom": 1.463}
{"bond": "N13-O14", "length_angstrom": 1.433}
{"bond": "C12-C15", "length_angstrom": 1.520}
{"bond": "C15-F16", "length_angstrom": 1.358}
{"bond": "C15-F17", "length_angstrom": 1.354}
{"bond": "C12-C18", "length_angstrom": 1.518}
{"bond": "C18-C6", "length_angstrom": 1.549}

{"angle": "C1-C2-C3", "value_degrees": 124.0}
{"angle": "C2-C3-N4", "value_degrees": 122.2}
{"angle": "C2-C3-C6", "value_degrees": 119.6}
{"angle": "N4-C3-C6", "value_degrees": 118.0}
{"angle": "C3-N4-O5", "value_degrees": 112.4}
{"angle": "C3-C6-B7", "value_degrees": 107.9}
{"angle": "C3-C6-C10", "value_degrees": 112.4}
{"angle": "C3-C6-C18", "value_degrees": 113.3}
{"angle": "B7-C6-C10", "value_degrees": 115.1}
{"angle": "B7-C6-C18", "value_degrees": 106.3}
{"angle": "C10-C6-C18", "value_degrees": 101.7}
{"angle": "C6-B7-O8", "value_degrees": 119.7}
{"angle": "C6-B7-O9", "value_degrees": 121.4}
{"angle": "O8-B7-O9", "value_degrees": 118.8}

## C=C/C(=N/O)[C@]1(/C(C)=C\c2cccs2)CNC(Br)(Br)C1

{"bond": "C1=C2", "length_angstrom": 1.333}
{"bond": "C2-C3", "length_angstrom": 1.474}
{"bond": "C3=N4", "length_angstrom": 1.284}
{"bond": "N4-O5", "length_angstrom": 1.410}
{"bond": "C3-C6", "length_angstrom": 1.530}
{"bond": "C6-C7", "length_angstrom": 1.527}
{"bond": "C7-C8", "length_angstrom": 1.500}
{"bond": "C7=C9", "length_angstrom": 1.341}
{"bond": "C9-C10", "length_angstrom": 1.475}
{"bond": "C10:C11", "length_angstrom": 1.369}
{"bond": "C11:C12", "length_angstrom": 1.421}
{"bond": "C12:C13", "length_angstrom": 1.366}
{"bond": "C13:S14", "length_angstrom": 1.711}
{"bond": "C6-C15", "length_angstrom": 1.549}
{"bond": "C15-N16", "length_angstrom": 1.459}
{"bond": "N16-C17", "length_angstrom": 1.393}
{"bond": "C17-Br18", "length_angstrom": 1.939}
{"bond": "C17-Br19", "length_angstrom": 2.033}
{"bond": "C17-C20", "length_angstrom": 1.535}
{"bond": "C20-C6", "length_angstrom": 1.557}
{"bond": "S14:C10", "length_angstrom": 1.726}

{"angle": "C1-C2-C3", "value_degrees": 122.8}
{"angle": "C2-C3-N4", "value_degrees": 114.5}
{"angle": "C2-C3-C6", "value_degrees": 122.3}
{"angle": "N4-C3-C6", "value_degrees": 123.2}
{"angle": "C3-N4-O5", "value_degrees": 112.2}
{"angle": "C3-C6-C7", "value_degrees": 111.7}
{"angle": "C3-C6-C15", "value_degrees": 106.0}
{"angle": "C3-C6-C20", "value_degrees": 113.0}
{"angle": "C7-C6-C15", "value_degrees": 115.4}
{"angle": "C7-C6-C20", "value_degrees": 109.7}
{"angle": "C15-C6-C20", "value_degrees": 100.6}
{"angle": "C6-C7-C8", "value_degrees": 118.0}
{"angle": "C6-C7-C9", "value_degrees": 122.4}
{"angle": "C8-C7-C9", "value_degrees": 119.5}

## C=C/C(=N/O)[C@]12N[C@@H](C(C)C)C[C@H]1OCO2

{"bond": "C1=C2", "length_angstrom": 1.335}
{"bond": "C2-C3", "length_angstrom": 1.474}
{"bond": "C3=N4", "length_angstrom": 1.283}
{"bond": "N4-O5", "length_angstrom": 1.406}
{"bond": "C3-C6", "length_angstrom": 1.521}
{"bond": "C6-N7", "length_angstrom": 1.440}
{"bond": "N7-C8", "length_angstrom": 1.465}
{"bond": "C8-C9", "length_angstrom": 1.525}
{"bond": "C9-C10", "length_angstrom": 1.524}
{"bond": "C9-C11", "length_angstrom": 1.524}
{"bond": "C8-C12", "length_angstrom": 1.529}
{"bond": "C12-C13", "length_angstrom": 1.530}
{"bond": "C13-O14", "length_angstrom": 1.422}
{"bond": "O14-C15", "length_angstrom": 1.403}
{"bond": "C15-O16", "length_angstrom": 1.403}
{"bond": "C13-C6", "length_angstrom": 1.561}
{"bond": "O16-C6", "length_angstrom": 1.426}

{"angle": "C1-C2-C3", "value_degrees": 122.9}
{"angle": "C2-C3-N4", "value_degrees": 115.9}
{"angle": "C2-C3-C6", "value_degrees": 119.5}
{"angle": "N4-C3-C6", "value_degrees": 124.6}
{"angle": "C3-N4-O5", "value_degrees": 112.2}
{"angle": "C3-C6-N7", "value_degrees": 113.8}
{"angle": "C3-C6-C13", "value_degrees": 117.2}
{"angle": "C3-C6-O16", "value_degrees": 105.8}
{"angle": "N7-C6-C13", "value_degrees": 104.7}
{"angle": "N7-C6-O16", "value_degrees": 111.7}
{"angle": "C13-C6-O16", "value_degrees": 103.2}
{"angle": "C6-N7-C8", "value_degrees": 112.4}
{"angle": "N7-C8-C9", "value_degrees": 111.4}
{"angle": "N7-C8-C12", "value_degrees": 102.7}

## C=C/C(=N\O)[C@H]1Nc2c(noc2C(=O)Oc2ccccc2C)[C@H]1Br

{"bond": "C1=C2", "length_angstrom": 1.337}
{"bond": "C2-C3", "length_angstrom": 1.461}
{"bond": "C3=N4", "length_angstrom": 1.283}
{"bond": "N4-O5", "length_angstrom": 1.391}
{"bond": "C3-C6", "length_angstrom": 1.501}
{"bond": "C6-N7", "length_angstrom": 1.471}
{"bond": "N7-C8", "length_angstrom": 1.377}
{"bond": "C8:C9", "length_angstrom": 1.409}
{"bond": "C9:N10", "length_angstrom": 1.304}
{"bond": "N10:O11", "length_angstrom": 1.388}
{"bond": "O11:C12", "length_angstrom": 1.370}
{"bond": "C12-C13", "length_angstrom": 1.460}
{"bond": "C13=O14", "length_angstrom": 1.204}
{"bond": "C13-O15", "length_angstrom": 1.346}
{"bond": "O15-C16", "length_angstrom": 1.401}
{"bond": "C16:C17", "length_angstrom": 1.383}
{"bond": "C17:C18", "length_angstrom": 1.390}
{"bond": "C18:C19", "length_angstrom": 1.389}
{"bond": "C19:C20", "length_angstrom": 1.391}
{"bond": "C20:C21", "length_angstrom": 1.394}
{"bond": "C21-C22", "length_angstrom": 1.499}
{"bond": "C9-C23", "length_angstrom": 1.487}
{"bond": "C23-Br24", "length_angstrom": 1.955}
{"bond": "C23-C6", "length_angstrom": 1.568}
{"bond": "C12:C8", "length_angstrom": 1.358}
{"bond": "C21:C16", "length_angstrom": 1.391}

{"angle": "C1-C2-C3", "value_degrees": 124.1}
{"angle": "C2-C3-N4", "value_degrees": 124.6}
{"angle": "C2-C3-C6", "value_degrees": 120.2}
{"angle": "N4-C3-C6", "value_degrees": 115.2}
{"angle": "C3-N4-O5", "value_degrees": 112.7}
{"angle": "C3-C6-N7", "value_degrees": 113.1}
{"angle": "C3-C6-C23", "value_degrees": 115.6}
{"angle": "N7-C6-C23", "value_degrees": 107.3}
{"angle": "C6-N7-C8", "value_degrees": 106.5}
{"angle": "N7-C8-C9", "value_degrees": 112.7}
{"angle": "N7-C8-C12", "value_degrees": 143.4}
{"angle": "C9-C8-C12", "value_degrees": 103.8}
{"angle": "C8-C9-N10", "value_degrees": 113.4}
{"angle": "C8-C9-C23", "value_degrees": 109.6}

## C=C/C(=N\O)[C@H]1Nc2c(noc2C(=O)Oc2ccccc2C)[C@@H]1Br

{"bond": "C1=C2", "length_angstrom": 1.339}
{"bond": "C2-C3", "length_angstrom": 1.462}
{"bond": "C3=N4", "length_angstrom": 1.284}
{"bond": "N4-O5", "length_angstrom": 1.392}
{"bond": "C3-C6", "length_angstrom": 1.517}
{"bond": "C6-N7", "length_angstrom": 1.473}
{"bond": "N7-C8", "length_angstrom": 1.375}
{"bond": "C8:C9", "length_angstrom": 1.406}
{"bond": "C9:N10", "length_angstrom": 1.303}
{"bond": "N10:O11", "length_angstrom": 1.387}
{"bond": "O11:C12", "length_angstrom": 1.374}
{"bond": "C12-C13", "length_angstrom": 1.456}
{"bond": "C13=O14", "length_angstrom": 1.205}
{"bond": "C13-O15", "length_angstrom": 1.345}
{"bond": "O15-C16", "length_angstrom": 1.401}
{"bond": "C16:C17", "length_angstrom": 1.383}
{"bond": "C17:C18", "length_angstrom": 1.390}
{"bond": "C18:C19", "length_angstrom": 1.389}
{"bond": "C19:C20", "length_angstrom": 1.391}
{"bond": "C20:C21", "length_angstrom": 1.393}
{"bond": "C21-C22", "length_angstrom": 1.499}
{"bond": "C9-C23", "length_angstrom": 1.484}
{"bond": "C23-Br24", "length_angstrom": 1.953}
{"bond": "C23-C6", "length_angstrom": 1.563}
{"bond": "C12:C8", "length_angstrom": 1.356}
{"bond": "C21:C16", "length_angstrom": 1.391}

{"angle": "C1-C2-C3", "value_degrees": 123.8}
{"angle": "C2-C3-N4", "value_degrees": 124.7}
{"angle": "C2-C3-C6", "value_degrees": 119.8}
{"angle": "N4-C3-C6", "value_degrees": 115.5}
{"angle": "C3-N4-O5", "value_degrees": 112.6}
{"angle": "C3-C6-N7", "value_degrees": 113.3}
{"angle": "C3-C6-C23", "value_degrees": 109.7}
{"angle": "N7-C6-C23", "value_degrees": 105.1}
{"angle": "C6-N7-C8", "value_degrees": 106.4}
{"angle": "N7-C8-C9", "value_degrees": 111.8}
{"angle": "N7-C8-C12", "value_degrees": 144.2}
{"angle": "C9-C8-C12", "value_degrees": 104.0}
{"angle": "C8-C9-N10", "value_degrees": 113.4}
{"angle": "C8-C9-C23", "value_degrees": 109.4}